Computed bonds broken and formed (isolated molecules, 298.15 K, bond dissociation enthalpies in kJ/mol, ±2 kJ/mol)

ON=Cc1nnon1 + chlorine, ClCl → ON=CCl + Clc1nnon1: ΔH -54.3 kJ/mol
  broken: C-C in ON=Cc1nnon1 501.3, Cl-Cl in chlorine, ClCl 242.0
  formed: C-Cl in ON=CCl 375.8, C-Cl in Clc1nnon1 421.8